A relaxed molecule: computed positions (Å); atoms in the order of the SMILES, hydrogens last

**C=CO[C@H](/C=C\C(=O)O)c1ccc(C#N)cc1**

atom x y z
C1 -2.320 -1.838 1.037
C2 -1.376 -2.640 0.550
O3 -0.326 -2.309 -0.251
C4 -0.256 -0.951 -0.672
C5 0.743 -0.957 -1.792
C6 0.706 -0.247 -2.924
C7 -0.374 0.688 -3.288
O8 -1.273 1.071 -2.576
O9 -0.243 1.097 -4.564
C10 0.229 -0.043 0.440
C11 1.124 -0.522 1.396
C12 1.592 0.315 2.397
C13 1.167 1.644 2.444
C14 1.645 2.511 3.481
N15 2.032 3.213 4.317
C16 0.273 2.129 1.489
C17 -0.193 1.285 0.491
H18 -2.353 -0.774 0.863
H19 -3.092 -2.277 1.649
H20 -1.358 -3.700 0.761
H21 -1.230 -0.618 -1.023
H22 1.583 -1.621 -1.625
H23 1.497 -0.356 -3.651
H24 -0.977 1.702 -4.733
H25 1.436 -1.555 1.362
H26 2.281 -0.052 3.144
H27 -0.056 3.157 1.537
H28 -0.885 1.651 -0.255

Bonds of each atom but hydrogen, with their lengths:
C1: C2 1.331, H18 1.079, H19 1.079
C2: C1 1.331, O3 1.361, H20 1.081
O3: C2 1.361, C4 1.423
C4: O3 1.423, C5 1.501, C10 1.515, H21 1.088
C5: C4 1.501, C6 1.337, H22 1.084
C6: C5 1.337, C7 1.474, H23 1.080
C7: C6 1.474, O8 1.209, O9 1.346
O8: C7 1.209
O9: C7 1.346, H24 0.966
C10: C4 1.515, C11 1.394, C17 1.394
C11: C10 1.394, C12 1.386, H25 1.080
C12: C11 1.386, C13 1.396, H26 1.080
C13: C12 1.396, C14 1.434, C16 1.395
C14: C13 1.434, N15 1.158
N15: C14 1.158
C16: C13 1.395, C17 1.388, H27 1.080
C17: C10 1.394, C16 1.388, H28 1.081

Double bonds: C1=C2, C5=C6, C7=O8
Triple bond: C14#N15
Aromatic bonds: C10:C11, C10:C17, C11:C12, C12:C13, C13:C16, C16:C17